# Molecules heated until they break, 1.5 ps at each temperature, calculated

SMILES,first breaks at (K),bonds broken,pieces
C=CC1CC12CC2Br,4000,Br–C and 3 C–C,"C4H6, C3H3 and Br"
CONNBP[Si]1(PBNNOC)O[SiH2]O[Si](PBNNOC)(PBNNOC)O1,2500,N–O,C3H27B4N8O6P4Si3 and CH3O
COC#CNNNC1COC(NNNC#COC)COC(NNNC#COC)CO1,2500,"2 C–O, 2 C≡C and 3 N–N","C6H15N6O3, C3H4NO, 2 CH3, 2 CHN and 2 CO"
c1ccc(C2CCCC(c3ccccc3)C2)cc1,4000,"2 C~C, 3 C–C and 2 C–H","C6H6, C4H7, C6H4, C2H2 and H"
CC(C)(c1ccccc1)C1CC12CC2OOC(F)(F)F,1800,"C–F, C–H and O–O","C14H16O, CF2O and HF (hydrogen fluoride)"
O=CONNBNBNNOC=O,2500,"B–N, 2 N–H and 2 N–O",B2H5N5 and 2 CH2O2
O=C(F)[SiH2]SC12C3C4C5C3C1(O)C5(F)C42,2500,"2 C–C, C–F and C–Si",C8H8F2OSSi and CO (carbon monoxide)
CC(C)(C#CBr)OS(=O)(=O)OC(C)(C)C#CBr,2500,2 C–O and O–S,"C5H6BrO, C5H6Br and SO3"
[N-]=[N+]=Nc1c(C(F)(F)C(F)(F)C#CC2CC2)c([SiH3])c(NNPF)c2cc(C=O)ccc12,1800,N=N,C18H15F5N3OPSi and N2
[N-]=[N+]=NOC(=O)C(C(=O)ON=[N+]=[N-])C(=O)ON=[N+]=[N-],1800,"C–C, C–O and N=N","C3HN6O4, CO, NO and N2 (nitrogen)"
CC(F)(F)NNNC12CC([SiH2]B[SiH2]F)(C1)C2,2500,C–C and N–N,C5H13BFN2Si2 and C2H4F2N
O=C(NC(=O)[SiH]1O[SiH2]O[SiH](F)O1)OC1CC1,3200,"C–C, C–N, C–O and C–Si","Si3H4O3F, C3H5, CHNO and CO2 (carbon dioxide)"


SMILES                                                                                                             first breaks at (K)  bonds broken                             pieces
BC12CC(C(F)(F)C3COCCOC(PC#N)CO3)(C1)C2                                                                             4000                 B–H, 5 C–C, C–F, 2 C–H, 3 C–O and C–P    C5H4F2O, C2H5B, C2H4, C2H3O, CH2O and CHNP
Br[SiH2][Si]1([SiH2]Br)O[SiH2]O[SiH2]O1                                                                            3200                 Si–H and Si–Si                           Si4H7BrO3 and SiHBr
PNC12CC(c3ccc(C#CC45CC6CC(CC(C6)C4)C5)cc3)(C1)C2                                                                   4000                 3 C–C and C–N                            C20H21, C3H4 and PH3N
O=CCNC(=O)N=Nc1ccc2c(c1)C1c3ccc(OOOO[SiH3])cc3C2(NNSSC(=O)NBr)c2cc(C(=O)SC(=O)NC(=O)O)ccc21                        1000                 2 O–O                                    C27H19BrN7O8S3, SiH3O and O2
O=C(NOOO[SiH3])[SiH]([SiH3])C(=O)NOOO[SiH3]                                                                        1000                 2 O–O                                    C2H6N2O4Si2 and 2 SiH3O2
COc1ccc(C#CSSC23CC(C=CSCl)(C2)C3)cc1                                                                               3200                 2 C–C and S–S                            C9H7OS and C7H8ClS2
BrPPc1cc(PPBr)c2ccccc2c1                                                                                           3200                 P–P                                      C10H9BrP3 and PHBr
CC(C)(C)OC(=O)C12C3(C#N)C4(C=O)C1(C=CC15CC(C(=O)F)(C1)C5)C1(C(F)(F)C5CCCCC5)C2(SSO)C3(C2CCCCC2)C41C(F)(F)OOC(=O)O  1800                 2 C–C and O–O                            C37H41F5NO6S2 and CHO3
FC12CC(C3CCCC(C4CC4)C3)(C1)C2                                                                                      4000                 6 C–C and C–H                            C9H13, C3H4F and C2H4 (ethylene)
[SiH3]CN[SiH2][SiH2]NC[SiH3]                                                                                       3200                 C–Si, N–Si and Si–H                      CH13NSi4 and CH3N
CO[SiH](O)c1ccc(O)cc1                                                                                              none up to 4000      none                                     C7H10O3Si
COC(C)(C)NSSC1CC12CC2SSNC(C)(C)OC                                                                                  2500                 C–C, C–N, C–S and S–S                    C4H10NOS2, C4H9O, C5H6S and HNS
O=C(NNO)c1cccc(C(=O)NNO)c1C(=O)NNO                                                                                 3200                 C–N, N–N and N–O                         C9H7N3O4, H2NO, H2N2 and HO
O=S(=O)(C=C[SiH2]P)C=C[SiH2]P                                                                                      3200                 2 C–S, 2 C–Si and P–Si                   PSiH4, 2 C2H2, SO2 (sulfur dioxide), H2Si and H2P
CC(C)(CP)Cc1csc(CC(C)(C)CP)c1CC(C)(C)CP                                                                            3200                 C–C and C–P                              C15H27P2S, C4H8 and H2P
CC(C)(C)Cc1ccc(C2COC(C=CBr)COC(P)CO2)cc1                                                                           4000                 2 C~C, 3 C–C, 4 C–H, 3 C–O and P–H       C5H11, C8H6, C2H5OP, C2H2Br, 2 CO (carbon monoxide) and 4 H
OC12CC(Cl)(C1)C2                                                                                                   3200                 C–C, C–Cl and C–H                        C5H6O and HCl (hydrogen chloride)
O=[N+]([O-])c1c([N+](=O)[O-])c([N+](=O)[O-])c([N+](=O)[O-])c([N+](=O)[O-])c1[N+](=O)[O-]                           2500                 C–N                                      C6N5O10 and NO2
CC(=O)NC=C[PH]1=N[PH](C=CNC(C)=O)=NP(C=CNC(C)=O)(C=CNC(C)=O)=N1                                                    4000                 C–H, C–N, 3 C–P, N–H and N–P             C8H15N5O2P3, C4H5NO, C2H4NO and C2H2
CC(C)(C)PSSc1ccc2c(SSPC(C)(C)C)c(SSPC(C)(C)C)c(SSPC(C)(C)C)c(SSPC(C)(C)C)c2c1                                      3200                 C–C, 2 C–H, 2 C–P, P–H, 2 P–S and 3 S–S  C14H13PS7, C4H10P, C4H9, C4H7, C3H7P and 5 other small pieces